# Proton affinities (calculated, gas phase, 298.15 K, ±3 kJ/mol)

## C#CC1(C(F)(F)F)CSCCC1N

ion formed: atom | proton affinity (kJ/mol)
- C#CC1(C(F)(F)F)CSCCC1[NH3+]: N | 911
- C#CC1(C(F)(F)F)C[SH+]CCC1N: S | 836

## C#CC1(C(F)(F)N=Cc2ccc(S(C)(=O)=O)o2)CCCCO1

- C#CC1(C(F)(F)[NH+]=Cc2ccc(S(C)(=O)=O)o2)CCCCO1: N | 928
- C#CC1(C(F)(F)N=Cc2ccc(S(C)(=O)=O)o2)CCCC[OH+]1: O | 859
- C#CC1(C(F)(F)N=Cc2ccc(S(C)(=O)=[OH+])o2)CCCCO1: O | 802

## C#CC1(C(N)=O)SCCNCC1(NO)C(C)(C)C

- C#CC1(C(N)=O)SCC[NH2+]CC1(NO)C(C)(C)C: N | 1007
- C#CC1(C(N)=O)SCCNCC1([NH2+]O)C(C)(C)C: N | 975
- C#CC1(C(N)=O)[SH+]CCNCC1(NO)C(C)(C)C: S | 888

## C#CC1(C)CCC(S(=O)(=O)Nc2cc(C=NO)sn2)O1

- C#CC1(C)CCC(S(=O)(=O)Nc2cc(C=NO)s[nH+]2)O1: N | 939
- C#CC1(C)CCC(S(=O)(=O)Nc2cc(C=[NH+]O)sn2)O1: N | 842
- C#CC1(C)CCC(S(=O)(=O)Nc2cc(C=N[OH2+])sn2)O1: O | 750

## C#CC1(C)CCCCN1

- C#CC1(C)CCCC[NH2+]1: N | 967

## C#CC1(C)CNC(Br)C1

- C#CC1(C)C[NH2+]C(Br)C1: N | 903